Conformers (calculated, gas phase, atoms numbered as in the SMILES, hydrogens last, ±0.4 kJ/mol)

O=C(O)Cc1cc(-c2ccc(Cl)cc2)n[nH]1:

conformer	shape	relative energy (kJ/mol)
1	O1-C2-O3-H17 -1°; O1-C2-C4-C5 -24°; C2-C4-C5-C6 -156°; C6-C7-C8-C9 5°; hydrogen bond N16-H···O1 2.14 Å	0.00
2	O1-C2-O3-H17 0°; O1-C2-C4-C5 0°; C2-C4-C5-C6 180°; C6-C7-C8-C9 0°; hydrogen bond N16-H···O1 2.08 Å	0.51
3	O1-C2-O3-H17 -1°; O1-C2-C4-C5 118°; C2-C4-C5-C6 -126°; C6-C7-C8-C9 4°	6.49

Cc1ccc([C@H]2CCC=C[C@H]2F)cc1:

conformer	shape	relative energy (kJ/mol)
1	C4-C5-C6-C7 131°	0.00
2	C4-C5-C6-C7 -102°	7.26

Cc1ccc([C@H]2CCC=C[C@@H]2F)cc1:

conformer	shape	relative energy (kJ/mol)
1	C4-C5-C6-C7 -52°	0.00
2	C4-C5-C6-C7 -92°	1.87

CC(C)c1cccc(NCCN)c1:

conformer	shape	relative energy (kJ/mol)
1	C1-C2-C4-C5 -122°; C7-C8-N9-C10 162°; C8-N9-C10-C11 -171°; N9-C10-C11-N12 57°; C10-C11-N12-H29 -170°	0.00
2	C1-C2-C4-C5 57°; C7-C8-N9-C10 161°; C8-N9-C10-C11 -172°; N9-C10-C11-N12 58°; C10-C11-N12-H29 -170°	0.63
3	C1-C2-C4-C5 -115°; C7-C8-N9-C10 165°; C8-N9-C10-C11 91°; N9-C10-C11-N12 62°; C10-C11-N12-H29 -178°	5.52
4	C1-C2-C4-C5 62°; C7-C8-N9-C10 -163°; C8-N9-C10-C11 -93°; N9-C10-C11-N12 -61°; C10-C11-N12-H29 178°	6.33
5	C1-C2-C4-C5 -118°; C7-C8-N9-C10 -17°; C8-N9-C10-C11 92°; N9-C10-C11-N12 62°; C10-C11-N12-H29 -61°	6.43

COCCNC(=O)[C@H](N)C(C)(C)C:

conformer	shape	relative energy (kJ/mol)
1	C1-O2-C3-C4 173°; O2-C3-C4-N5 -63°; C3-C4-N5-C6 -81°; C4-N5-C6-O7 -9°; N5-C6-C8-N9 22°	0.00
2	C1-O2-C3-C4 -173°; O2-C3-C4-N5 62°; C3-C4-N5-C6 84°; C4-N5-C6-O7 11°; N5-C6-C8-N9 -137°	2.33
3	C1-O2-C3-C4 -177°; O2-C3-C4-N5 64°; C3-C4-N5-C6 82°; C4-N5-C6-O7 5°; N5-C6-C8-N9 24°	2.72
4	C1-O2-C3-C4 179°; O2-C3-C4-N5 -58°; C3-C4-N5-C6 -149°; C4-N5-C6-O7 8°; N5-C6-C8-N9 -136°	4.65
5	C1-O2-C3-C4 176°; O2-C3-C4-N5 -65°; C3-C4-N5-C6 -83°; C4-N5-C6-O7 -3°; N5-C6-C8-N9 -4°; hydrogen bond N5-H···N9 2.08 Å	6.62

CO[C@H](CN)C[C@]1([C@H](Cl)NC(C)=O)CO1:

conformer	shape	relative energy (kJ/mol)
1	C1-O2-C3-C4 -74°; O2-C3-C4-N5 -59°; C3-C4-N5-H22 -69°; O2-C3-C6-C7 -77°; C3-C6-C7-C8 88°; hydrogen bond N10-H···O2 1.89 Å	0.00
2	C1-O2-C3-C4 -58°; O2-C3-C4-N5 -176°; C3-C4-N5-H22 -158°; O2-C3-C6-C7 72°; C3-C6-C7-C8 -63°; hydrogen bond N5-H···O15 2.29 Å; hydrogen bond N10-H···O2 1.99 Å	1.64
3	C1-O2-C3-C4 -158°; O2-C3-C4-N5 60°; C3-C4-N5-H22 -51°; O2-C3-C6-C7 -175°; C3-C6-C7-C8 64°	3.87
4	C1-O2-C3-C4 -78°; O2-C3-C4-N5 -62°; C3-C4-N5-H22 59°; O2-C3-C6-C7 -78°; C3-C6-C7-C8 62°	4.97
5	C1-O2-C3-C4 -75°; O2-C3-C4-N5 -61°; C3-C4-N5-H22 58°; O2-C3-C6-C7 -78°; C3-C6-C7-C8 176°	8.29